**Electron affinities of radicals (computed, gas phase, 298.15 K, from a machine-learned potential, ±0.6 kcal/mol)**

| radical | anion | electron affinity (kcal/mol) |
| --- | --- | --- |
| CC(=O)Oc1cccc(C(=O)N[CH]C(=O)O)c1 | CC(=O)Oc1cccc(C(=O)N[CH-]C(=O)O)c1 | 45.7 |
| [CH2]C(=O)Oc1cccc(C(=O)NCC(=O)O)c1 | [CH2-]C(=O)Oc1cccc(C(=O)NCC(=O)O)c1 | 56.8 |
| [CH2]C(=O)OCNC(=O)c1cccc([N+](=O)[O-])c1 | [CH2-]C(=O)OCNC(=O)c1cccc([N+](=O)[O-])c1 | 58.7 |
| CC(=O)OC[N]C(=O)c1cccc([N+](=O)[O-])c1 | CC(=O)OC[N-]C(=O)c1cccc([N+](=O)[O-])c1 | 84.1 |
| CC(=O)Oc1cccc(C(=O)[N]CC(=O)O)c1 | CC(=O)Oc1cccc(C(=O)[N-]CC(=O)O)c1 | 91.0 |
| CC(=O)Oc1cccc(C(=O)NCC([O])=O)c1 | CC(=O)Oc1cccc(C(=O)NCC(=O)[O-])c1 | 96.7 |